# Geometry, computed (gas phase, Å, at the energy minimum)

## NCCC(=C=O)c1ccc(Cl)cc1, C10H10ClNO

23
C10H10ClNO
H 1.79 0.21 0.71
H 0.32 2.11 0.74
H -0.16 2.58 2.36
Cl 3.16 -1.73 -3.50
H 0.40 0.21 2.39
C -0.24 -1.44 -1.44
H -1.32 0.42 2.68
C 0.13 -0.73 -0.29
N -1.68 2.55 0.95
C 2.00 -1.35 -2.27
H 3.42 -0.33 -1.04
C -2.07 -0.92 0.70
H 0.38 -2.31 -3.30
H -1.97 2.04 0.13
C -0.54 0.52 1.92
C -0.46 1.99 1.49
O -3.14 -1.38 0.67
C -0.85 -0.41 0.76
H -2.44 2.48 1.63
C 0.68 -1.76 -2.42
C 1.46 -0.34 -0.16
H -1.27 -1.76 -1.57
C 2.40 -0.64 -1.15

Rotational constants (GHz): 1.379, 0.338, 0.294

## NCCC(=C=O)c1ccncc1, C9H10N2O

22
C9H10N2O
N -1.45 2.23 1.27
H -0.77 -1.02 1.95
C 1.74 -0.87 -2.56
C 0.71 -0.48 -0.42
N 0.84 -1.78 -2.93
C 1.64 0.96 1.26
O 2.52 1.63 1.60
H 2.53 -0.66 -3.28
H -1.05 -1.71 -0.15
H -2.57 0.66 2.07
C 1.73 -0.21 -1.34
H -2.29 2.76 1.08
C -1.76 0.80 1.34
H -0.86 -2.78 -2.35
C -0.54 0.04 1.83
H -0.82 2.40 0.51
C 0.64 0.18 0.89
H 2.50 0.52 -1.13
H -0.26 0.42 2.81
C -0.24 -1.43 -0.80
H -2.11 0.38 0.39
C -0.13 -2.04 -2.05

Rotational constants (GHz): 1.443, 0.656, 0.509

## Nc1ccc(C(=C=O)CCO)cc1, C10H11NO2

24
C10H11NO2
N -1.13 -3.97 -0.22
H -0.19 -2.66 -2.33
C 0.37 -0.81 -1.41
H 1.41 3.17 0.75
C 0.46 -0.05 -0.24
H -0.96 2.85 -0.90
H 0.07 -0.10 1.88
C 0.79 2.29 0.90
H -0.77 3.41 1.84
H -1.30 1.86 1.19
C -0.49 -1.94 0.96
H 1.11 1.83 1.84
C 0.02 -0.65 0.94
O 2.36 2.10 -2.18
C -0.66 2.73 1.01
O -1.08 3.43 -0.14
H -1.08 -4.44 0.67
C 1.72 1.73 -1.27
H -0.83 -2.37 1.89
C 1.01 1.32 -0.24
C -0.13 -2.10 -1.40
C -0.56 -2.69 -0.21
H 0.68 -0.38 -2.36
H -0.80 -4.56 -0.96

Rotational constants (GHz): 1.361, 0.466, 0.389

## Nc1ccc(C(=C=O)CCc2ccccc2)cc1, C16H15NO

33
C16H15NO
H -1.99 1.66 -0.26
N 0.72 4.91 1.45
H 1.68 -0.85 0.59
C 0.56 -0.93 -1.80
C -1.20 1.91 0.43
H -1.27 3.99 -0.06
H 1.72 -2.59 0.87
C -1.03 -0.51 1.08
H 1.19 5.14 2.31
H -0.70 -2.60 1.38
C -0.00 -3.50 -2.68
H 0.04 -0.30 -3.78
H 0.52 -4.13 -0.70
C 0.46 1.26 2.03
C 0.14 -1.14 -3.11
H 0.20 -1.57 2.48
H 0.02 5.59 1.23
H -0.46 -2.59 -4.57
C 0.26 3.59 1.39
C -0.14 -2.43 -3.55
C 0.70 -2.00 -0.91
C 0.88 2.58 2.13
H 0.77 0.07 -1.45
C -0.79 3.23 0.54
C 0.41 -3.29 -1.37
H 0.96 0.51 2.62
O -3.29 -1.02 0.19
C -0.13 -1.67 1.44
C 1.09 -1.77 0.52
H -0.22 -4.50 -3.02
C -2.23 -0.78 0.60
H 1.70 2.83 2.79
C -0.59 0.90 1.18

Rotational constants (GHz): 0.754, 0.239, 0.230